Conformers, computed (isolated molecules, atoms numbered as in the SMILES, hydrogens last, ±0.1 kcal/mol)

COC(=O)[C@H]1C(=O)NC(=O)[C@@H]1[S@@](C)=O

{"conformer": "1", "shape": "C1-O2-C3-O4 4°; O2-C3-C5-C6 82°; C9-C11-S12-C13 174°", "energy_above_the_lowest_kcal_per_mol": 0.00}
{"conformer": "2", "shape": "C1-O2-C3-O4 2°; O2-C3-C5-C6 89°; C9-C11-S12-C13 80°", "energy_above_the_lowest_kcal_per_mol": 0.23}
{"conformer": "3", "shape": "C1-O2-C3-O4 -2°; O2-C3-C5-C6 -41°; C9-C11-S12-C13 173°", "energy_above_the_lowest_kcal_per_mol": 1.04}
{"conformer": "4", "shape": "C1-O2-C3-O4 -1°; O2-C3-C5-C6 -62°; C9-C11-S12-C13 80°", "energy_above_the_lowest_kcal_per_mol": 2.19}

COC(=O)[C@H]1C(=O)NC(=O)[C@H]1SC

{"conformer": "1", "shape": "C1-O2-C3-O4 -3°; O2-C3-C5-C6 142°; C9-C11-S12-C13 37°", "energy_above_the_lowest_kcal_per_mol": 0.00}
{"conformer": "2", "shape": "C1-O2-C3-O4 4°; O2-C3-C5-C6 -41°; C9-C11-S12-C13 -170°", "energy_above_the_lowest_kcal_per_mol": 0.16}
{"conformer": "3", "shape": "C1-O2-C3-O4 3°; O2-C3-C5-C6 -40°; C9-C11-S12-C13 -77°", "energy_above_the_lowest_kcal_per_mol": 0.58}
{"conformer": "4", "shape": "C1-O2-C3-O4 3°; O2-C3-C5-C6 -37°; C9-C11-S12-C13 38°", "energy_above_the_lowest_kcal_per_mol": 1.01}

COC(=O)[C@H]1C(=O)NC(=O)[C@H]1[N+](=O)[O-]

{"conformer": "1", "shape": "C1-O2-C3-O4 -6°; O2-C3-C5-C6 169°; C9-C11-N12-O13 -126°", "energy_above_the_lowest_kcal_per_mol": 0.00}
{"conformer": "2", "shape": "C1-O2-C3-O4 2°; O2-C3-C5-C6 11°; C9-C11-N12-O13 72°", "energy_above_the_lowest_kcal_per_mol": 0.26}
{"conformer": "3", "shape": "C1-O2-C3-O4 2°; O2-C3-C5-C6 4°; C9-C11-N12-O13 69°", "energy_above_the_lowest_kcal_per_mol": 0.31}
{"conformer": "4", "shape": "C1-O2-C3-O4 2°; O2-C3-C5-C6 32°; C9-C11-N12-O13 74°", "energy_above_the_lowest_kcal_per_mol": 0.32}
{"conformer": "5", "shape": "C1-O2-C3-O4 2°; O2-C3-C5-C6 -5°; C9-C11-N12-O13 -115°", "energy_above_the_lowest_kcal_per_mol": 0.37}

COC(=O)[C@H]1C(=O)NC(=O)[C@H]1c1ccc(C)cc1

{"conformer": "1", "shape": "C1-O2-C3-O4 -3°; O2-C3-C5-C6 147°; C9-C11-C12-C13 -147°", "energy_above_the_lowest_kcal_per_mol": 0.00}
{"conformer": "2", "shape": "C1-O2-C3-O4 -4°; O2-C3-C5-C6 145°; C9-C11-C12-C13 -147°", "energy_above_the_lowest_kcal_per_mol": 0.04}
{"conformer": "3", "shape": "C1-O2-C3-O4 3°; O2-C3-C5-C6 -45°; C9-C11-C12-C13 26°", "energy_above_the_lowest_kcal_per_mol": 0.26}
{"conformer": "4", "shape": "C1-O2-C3-O4 4°; O2-C3-C5-C6 -45°; C9-C11-C12-C13 24°", "energy_above_the_lowest_kcal_per_mol": 0.28}

COC(=O)[C@H]1C(=O)NC(=O)[C@@H]1c1ccc(C)cc1

{"conformer": "1", "shape": "C1-O2-C3-O4 3°; O2-C3-C5-C6 90°; C9-C11-C12-C13 -42°", "energy_above_the_lowest_kcal_per_mol": 0.00}
{"conformer": "2", "shape": "C1-O2-C3-O4 3°; O2-C3-C5-C6 90°; C9-C11-C12-C13 -42°", "energy_above_the_lowest_kcal_per_mol": 0.01}
{"conformer": "3", "shape": "C1-O2-C3-O4 3°; O2-C3-C5-C6 98°; C9-C11-C12-C13 -140°", "energy_above_the_lowest_kcal_per_mol": 0.83}
{"conformer": "4", "shape": "C1-O2-C3-O4 -1°; O2-C3-C5-C6 -55°; C9-C11-C12-C13 -70°", "energy_above_the_lowest_kcal_per_mol": 1.41}
{"conformer": "5", "shape": "C1-O2-C3-O4 -2°; O2-C3-C5-C6 -53°; C9-C11-C12-C13 163°", "energy_above_the_lowest_kcal_per_mol": 1.64}

COC(=O)[C@H]1CC(=O)NC1=O

{"conformer": "1", "shape": "C1-O2-C3-O4 -4°; O2-C3-C5-C6 152°", "energy_above_the_lowest_kcal_per_mol": 0.00}
{"conformer": "2", "shape": "C1-O2-C3-O4 2°; O2-C3-C5-C6 -59°", "energy_above_the_lowest_kcal_per_mol": 0.92}
{"conformer": "3", "shape": "C1-O2-C3-O4 179°; O2-C3-C5-C6 158°", "energy_above_the_lowest_kcal_per_mol": 6.76}